Geometry (computed, isolated molecules, Å, at the energy minimum)

34
C10H20O3Si
C -1.5285 3.1988 0.4583
H 2.6512 -3.0898 0.8449
H 2.1893 -2.2102 -2.0860
H 0.5773 -2.3540 -2.7977
O -1.0577 -0.6460 -1.4007
H -1.8054 -3.2670 -1.0670
H -0.1680 4.8018 0.9170
H 0.7907 2.7803 1.9723
H 1.1525 1.7383 -0.8720
H -1.3853 1.9892 -1.3028
H 1.9139 -4.6664 0.5597
C -0.4520 0.9349 0.3168
O 0.3420 -1.2955 0.2202
H -0.9899 -4.7821 -0.6579
H -1.9184 3.8079 2.2730
Si 0.5265 -2.8667 -0.3890
C 1.2711 -2.7992 -2.0867
C -1.1114 -3.7361 -0.3715
H 0.0410 4.0984 -0.6780
H 1.6909 0.9335 0.5996
C 0.9277 1.5944 0.1901
H -0.6353 0.7385 1.3756
C -1.5408 1.8467 -0.2319
H 1.9154 3.4178 0.7829
H 1.5219 -3.8044 -2.4304
C -0.1557 3.8552 0.3702
C -0.4466 -0.3964 -0.3880
H -2.5207 1.3871 -0.1075
C 1.7041 -3.6292 0.8254
H -2.2723 3.8458 -0.0169
H 1.2887 -3.6179 1.8333
H -1.5538 -3.7136 0.6252
C 0.9419 2.9413 0.9032
O -1.9042 2.9647 1.8163
SMILES: C[Si](C)(C)OC(=O)[C@H]1CCC[C@H](O)C1

22
C7H12O3
C -0.3554 -1.0268 -0.6297
H -0.2648 0.4308 4.3825
H -2.0494 0.1067 -0.0501
H 1.0605 1.0937 3.3958
H 1.0428 -2.0793 -1.8250
H 0.7336 1.0683 0.7919
H 1.9342 -1.0803 -3.7676
C 1.2576 -0.2384 -3.6020
C -0.0212 0.9931 3.4872
H -0.7232 1.9912 1.0435
H -1.1012 -1.8905 0.8785
H 1.7009 0.6646 -4.0108
O -1.1527 -0.7707 2.3746
H -0.4335 1.9996 3.5529
C -0.9905 0.2772 -0.2532
C -0.3445 0.9697 0.9452
O 1.0627 -0.0142 -2.2177
O -0.7781 -2.1603 0.0068
H -0.9122 0.9470 -1.1074
H 0.3086 -0.4419 -4.1020
C -0.5643 0.2895 2.2740
C 0.5901 -1.1290 -1.5675
SMILES: CO/C=C(/O)CCC(C)=O

22
C7H12O3
O 1.9018 0.4494 1.0372
H 1.1247 -1.9702 0.3806
C 1.1618 0.6631 -0.0943
H -1.6092 2.5177 1.3084
H 1.7310 1.1955 1.6239
C -0.7680 -1.7791 -0.6059
C -0.8882 3.2671 0.9781
C -1.3982 -2.8303 0.2694
H -2.4601 -2.9071 0.0588
C 0.3897 1.7417 -0.2251
O -1.4341 -1.0194 -1.2741
C 1.3050 -0.4107 -1.1147
H -0.9104 -3.7938 0.1231
H -1.2515 -2.5511 1.3139
H 0.7802 -0.1129 -2.0202
H -0.2218 1.9253 -1.0969
C 0.7470 -1.7391 -0.6165
H -0.7733 4.0306 1.7409
O 0.3890 2.6853 0.7765
H 1.0715 -2.5591 -1.2641
H -1.2493 3.7271 0.0561
H 2.3626 -0.5300 -1.3551
SMILES: CO/C=C(\O)CCC(C)=O

22
C8H11NO2
H 1.7455 -1.4349 0.5115
H 2.4076 -0.3917 2.6025
C 0.8638 1.0966 2.5947
C -0.0219 -0.1980 0.0936
N 0.3018 2.0121 3.0293
C -2.3891 -0.8889 -0.5302
C 1.1815 -0.5930 0.8938
O -2.2461 -1.3301 -1.8657
H -0.3529 0.8089 0.3638
H -3.2462 -1.4245 -0.1272
H -1.4338 -1.1077 1.3829
C 1.0649 0.7910 -1.7808
C -1.1640 -1.1775 0.3273
O 0.2926 -0.2259 -1.3003
H -2.6202 0.1818 -0.4928
H -0.8252 -2.1972 0.1354
H 1.3770 2.0276 -0.0699
H 2.1271 2.5604 -1.6714
H -1.4169 -0.9680 -2.1880
C 1.5588 -0.0263 2.0443
H 1.2533 0.6421 -2.8339
C 1.5424 1.8429 -1.1188
SMILES: C=CO[C@H](/C=C\C#N)CCO

30
C12H16O2
O -0.4978 -1.1871 -0.5244
C 2.4741 1.2652 1.7645
H -1.9457 -1.8292 1.5077
H 1.7131 2.0104 -1.9451
H 2.1867 3.8658 -0.3845
H 2.6862 1.0505 2.8026
H -2.2086 0.4296 2.5538
H 1.9449 -1.5891 -1.0105
C 2.1936 2.8464 -0.0258
H 2.2062 -0.7996 1.2385
C 1.9313 1.8027 -0.9055
C 2.4662 2.5798 1.3120
H -2.3241 1.1660 0.9571
H 2.0580 -0.4701 -2.3851
O -0.4705 -0.3229 -2.6062
H -3.4416 -1.0787 0.9801
H 2.6729 3.3909 1.9954
H -3.5463 -2.4529 -1.1477
C -2.4568 -2.4535 -1.1381
C 1.6014 -0.6376 -1.4131
H -2.1153 -3.3132 -0.5623
H -0.8128 0.4222 1.4751
C -1.9460 -1.1723 -0.5178
C -2.3541 -0.9968 0.9302
C 2.2084 0.2225 0.8831
C 1.9380 0.4818 -0.4584
H -2.2653 -0.3149 -1.1107
H -2.1043 -2.5481 -2.1628
C 0.1058 -0.6996 -1.6169
C -1.8974 0.3318 1.5150
SMILES: CC[C@H](C)OC(=O)Cc1ccccc1

27
C8H16O2Si
H -0.8914 0.2693 1.5022
Si -0.2544 0.5599 -1.4744
H 0.2806 2.9216 -2.0274
O -0.1522 -1.5514 0.8495
H 1.9152 -0.9689 -0.3212
C 0.9152 -0.2024 2.5686
H 1.9183 -0.5544 2.3305
H 1.5216 1.8228 -2.6315
C -0.2263 -1.7877 4.3813
C -2.0533 0.8772 -1.0797
C 0.7482 0.5069 0.1460
H -0.6011 -1.0169 -3.3358
H -2.4801 0.0469 -0.5157
H -2.1815 1.7885 -0.4929
H -2.6341 0.9928 -1.9962
C 0.0679 -0.2181 1.2931
H 0.9877 -1.2537 -2.6219
H -0.4196 -2.0753 1.6115
C 0.4466 1.9527 -2.5004
C 0.3175 -1.0480 3.5984
C -0.0592 -1.0538 -2.3891
H -0.6833 -2.4228 5.0990
H -0.0117 1.9817 -3.4901
H -0.4477 -1.8846 -1.8016
H 0.9272 1.5375 0.4680
H 0.9977 0.8232 2.9308
O 2.0522 -0.0427 -0.1010
SMILES: C#CC[C@H](O)[C@@H](O)[Si](C)(C)C